Computed electron affinities of radicals (isolated molecules, 298.15 K, machine-learned potential, ±0.5 kcal/mol):

{"radical": "[O]NC1CCNC(O)C1", "anion": "[O-]NC1CCNC(O)C1", "electron_affinity_kcal_per_mol": 15.7}
{"radical": "O[N]C1CCNC(O)C1", "anion": "O[N-]C1CCNC(O)C1", "electron_affinity_kcal_per_mol": 11.5}
{"radical": "ONC1CC[N]C(O)C1", "anion": "ONC1CC[N-]C(O)C1", "electron_affinity_kcal_per_mol": 30.6}
{"radical": "[O]C1CC(NO)CCN1", "anion": "[O-]C1CC(NO)CCN1", "electron_affinity_kcal_per_mol": 54.1}
{"radical": "N#C[CH]C(N)CCCl", "anion": "N#C[CH-]C(N)CCCl", "electron_affinity_kcal_per_mol": 44.4}
{"radical": "N#CCC([NH])CCCl", "anion": "N#CCC([NH-])CCCl", "electron_affinity_kcal_per_mol": 41.6}
{"radical": "[NH]N=CC1CO1", "anion": "[NH-]N=CC1CO1", "electron_affinity_kcal_per_mol": 37.9}
{"radical": "[C]#CCCSCC#C", "anion": "[C-]#CCCSCC#C", "electron_affinity_kcal_per_mol": 73.9}
{"radical": "[C]#CCSCCC#C", "anion": "[C-]#CCSCCC#C", "electron_affinity_kcal_per_mol": 77.6}
{"radical": "CC(=N)OC[S]", "anion": "CC(=N)OC[S-]", "electron_affinity_kcal_per_mol": 56.5}